**Computed bonds broken and formed (gas phase, 298.15 K, bond dissociation enthalpies in kcal/mol, machine-learned potential, ±0.6 kcal/mol)**

O=C(O)CCc1ccccc1 + bromine (BrBr) -> BrCCc1ccccc1 + O=C(O)Br; broken C-C in O=C(O)CCc1ccccc1 93.6, Br-Br in bromine (BrBr) 46.0; formed C-Br in BrCCc1ccccc1 71.8, C-Br in O=C(O)Br 68.8; ΔH 139.6 - 140.6 = -1.0 kcal/mol

O=CC(OC(F)(F)F)c1ccccc1 + methane (C) -> CC(=O)C(OC(F)(F)F)c1ccccc1 + hydrogen ([H][H]); broken C-H in O=CC(OC(F)(F)F)c1ccccc1 90.5, C-H in methane (C) 104.7; formed C-C in CC(=O)C(OC(F)(F)F)c1ccccc1 87.0, H-H in hydrogen ([H][H]) 104.1; ΔH 195.2 - 191.1 = 4.1 kcal/mol